Vibrations of CN(c1cc(C(N)=O)ccn1)[C@@]1(O)CNO[C@H]1C(=O)O, C11H14N4O5 (computed, isolated molecules, harmonic)

Frequencies (harmonic, cm-1): 27, 38, 47, 68, 89, 95, 122, 140, 167, 178, 180, 232, 244, 267, 300, 308, 352, 361, 383, 404, 416, 424, 437, 485, 511, 543, 574, 602, 624, 629, 660, 670, 680, 719, 757, 763, 765, 770, 834, 841, 865, 903, 927, 940, 962, 982, 1005, 1030, 1072, 1087, 1093, 1100, 1114, 1138, 1142, 1151, 1154, 1192, 1207, 1255, 1265, 1298, 1305, 1313, 1330, 1339, 1374, 1384, 1422, 1445, 1464, 1478, 1481, 1493, 1515, 1527, 1533, 1602, 1626, 1661, 1764, 1819, 3030, 3088, 3113, 3121, 3158, 3165, 3179, 3213, 3235, 3437, 3601, 3646, 3736, 3755
Zero-point energy: 167.2 kcal/mol
Entropy at 298.15 K (vibrations below 60 cm^-1 counted as 60): 574.6 J/(mol K)
Rotational constants (GHz): 0.751, 0.209, 0.204